## Computed effects of one substituent (isolated molecules, 298.15 K, from a machine-learned potential, ±0.4 kcal/mol)

### Bond dissociation enthalpy

substituent,molecule,product,bond dissociation enthalpy (kcal/mol)
mercapto,O=C(S)CO,O=[C]S + [CH2]O,78.3
formyl,O=CC(=O)CO,O=[C]C=O + [CH2]O,80.4
H,O=CCO,[CH]=O + [CH2]O,81.6
vinyl,C=CC(=O)CO,C=C[C]=O + [CH2]O,82.3
ethyl,CCC(=O)CO,CC[C]=O + [CH2]O,82.4
chloro,O=C(Cl)CO,O=[C]Cl + [CH2]O,83.2
fluoromethyl,O=C(CO)CF,O=[C]CF + [CH2]O,83.4
hydroxymethyl,O=C(CO)CO,O=[C]CO + [CH2]O,83.8
cyanomethyl,N#CCC(=O)CO,N#CC[C]=O + [CH2]O,83.8
dimethylamino,CN(C)C(=O)CO,CN(C)[C]=O + [CH2]O,84.6
acetoxy,CC(=O)OC(=O)CO,CC(=O)O[C]=O + [CH2]O,86.6
methoxy,COC(=O)CO,CO[C]=O + [CH2]O,91.1

### Exchange of bromine for chlorine with Cl

substituent,molecule,product,reaction enthalpy (kcal/mol)
fluoro,FCCC(Br)Br,FCCC(Cl)Br + Br,1.5
H,CCC(Br)Br,CCC(Cl)Br + Br,1.5
carboxymethyl,O=C(O)CCCC(Br)Br,O=C(O)CCCC(Cl)Br + Br,1.6
trifluoromethoxy,FC(F)(F)OCCC(Br)Br,FC(F)(F)OCCC(Cl)Br + Br,1.6
ethynyl,C#CCCC(Br)Br,C#CCCC(Cl)Br + Br,1.6
4-aminophenyl,Nc1ccc(CCC(Br)Br)cc1,Nc1ccc(CCC(Cl)Br)cc1 + Br,1.6
allyl,C=CCCCC(Br)Br,C=CCCCC(Cl)Br + Br,1.6